Conformers, calculated (isolated molecules, atoms numbered as in the SMILES, hydrogens last, ±0.4 kJ/mol)

**C[Si](C)(C)/C=C/c1nn[nH]n1**

| conformer | shape | relative energy (kJ/mol) |
| --- | --- | --- |
| 1 | C1-Si2-C5-C6 123°; C5-C6-C7-N8 2° | 0.0 |
| 2 | C1-Si2-C5-C6 122°; C5-C6-C7-N8 -180° | 1.6 |
| 3 | C1-Si2-C5-C6 60°; C5-C6-C7-N8 0° | 5.2 |
| 4 | C1-Si2-C5-C6 180°; C5-C6-C7-N8 -180° | 6.7 |

**C[Si](C)(C)/C=C\c1nn[nH]n1**

| conformer | shape | relative energy (kJ/mol) |
| --- | --- | --- |
| 1 | C1-Si2-C5-C6 180°; C5-C6-C7-N8 0° | 0.0 |
| 2 | C1-Si2-C5-C6 -180°; C5-C6-C7-N8 180° | 3.1 |